Computed enthalpies of isomers of C7H14F3N (isolated molecules, 298.15 K, ±0.5 kcal/mol):

{"isomer": "CC(C)C[C@@H](CN)C(F)(F)F", "relative_enthalpy_kcal_per_mol": 0.0}
{"isomer": "NCCCCCCC(F)(F)F", "relative_enthalpy_kcal_per_mol": 1.8}
{"isomer": "CC(C)(C)CNCC(F)(F)F", "relative_enthalpy_kcal_per_mol": 4.0}
{"isomer": "CN(C)CCCCC(F)(F)F", "relative_enthalpy_kcal_per_mol": 11.6}